Deprotonation enthalpies, computed (isolated molecules, 298.15 K, ±0.5 kcal/mol)

OCC(O)Cc1cccs1:

ion formed: atom | deprotonation enthalpy (kcal/mol)
[O-]C(CO)Cc1cccs1: O | 356.0
[O-]CC(O)Cc1cccs1: O | 360.2

COC1CCCCC1N:

COC1CCCCC1[NH-]: N | 393.0